Isomers (computed, gas phase, 298.15 K)

**C3H2F3NO3 (±0.02 eV)**

| isomer | ΔH relative to the lowest isomer listed (eV) |
| --- | --- |
| NC(=O)C(=O)OC(F)(F)F | 0.000 |
| O=[N+]([O-])/C=C/OC(F)(F)F | 4.080 |

**C7H9F3O2 (±0.01 eV)**

| isomer | ΔH relative to the lowest isomer listed (eV) |
| --- | --- |
| O=C(/C=C/CCO)CC(F)(F)F | 0.000 |
| O=C(/C=C\CCO)CC(F)(F)F | 0.005 |

**C8H14N2O2 (±0.02 eV)**

| isomer | ΔH relative to the lowest isomer listed (eV) |
| --- | --- |
| CC(C)[C@H]1CC(=O)N(C(N)=O)C1 | 0.000 |
| CC[C@H]1CCN(C(N)=O)C(=O)C1 | 0.169 |
| C[C@H](CN(C)C)OC(=O)CC#N | 2.116 |
| C=C[C@H](CC(=O)O)N/C=C\CN | 2.444 |
| NN[C@H]1C[C@H]2CC[C@@H](C(=O)O)[C@H]21 | 2.673 |
| C=C[C@H](N/C=C\NC(C)=O)OC | 2.828 |
| O=C[C@]12CC[C@H]1CCN[C@H]2NO | 4.246 |
| O=[N+]([O-])N1CCC(C2CC2)CC1 | 5.530 |

**C5H10BrN (±0.014 eV)**

| isomer | ΔH relative to the lowest isomer listed (eV) |
| --- | --- |
| C=CC[C@H](Br)CN | 0.000 |
| C=C[C@H](CN)CBr | 0.082 |